Isomers (computed, isolated molecules, 298.15 K)

**C10H7N3O2S (±0.03 eV)**

isomer	relative enthalpy (eV)
O=C(Oc1ncncn1)c1ccc(S)cc1	0.000
CC(=O)c1ncccc1C(=O)c1ncns1	0.472
c1ncc(CSc2cnc3ocnc3c2)o1	0.934
C#Cc1cc(S(N)(=O)=O)cc2cncnc12	1.979
O=[N+]([O-])c1ccc(-c2ccnc(S)n2)cc1	2.682
O=[N+]([O-])c1ccc(Sc2ncccn2)cc1	3.074

**C15H20BrNO3S (±0.04 eV)**

isomer	relative enthalpy (eV)
O=C(Cc1occc1Br)[C@H]1CC[C@@H]2[C@H](CCO)NS[C@H]2C1	0.000
C#C[C@H]1[C@@H]2CNCS[C@H]2[C@H](C(=O)OC)[C@H]2CCOC[C@@]12Br	0.568

**C5H13NO2Si (±0.018 eV)**

isomer	relative enthalpy (eV)
C[Si](C)(C)NCC(=O)O	0.000
C[Si](C)(C)[C@H](N)C(=O)O	0.567
CC(C)[SiH2]OCC(N)=O	0.713
CC[SiH2]OCNC(C)=O	0.811
CC(C)N[C@H]([SiH3])C(=O)O	2.032
CN(C)[SiH2]OC[C@H]1CO1	2.332

**C4H8BrClO (±0.014 eV)**

isomer	relative enthalpy (eV)
OCCC[C@H](Cl)Br	0.000
COCC[C@H](Cl)Br	0.394

**C8H10F2O2 (±0.01 eV)**

isomer	relative enthalpy (eV)
O=C(O)C/C=C(/C(F)F)C1CC1	0.000
O=C(O)C/C=C(\C(F)F)C1CC1	0.057

**C8H15ClOSi (±0.009 eV)**

isomer	relative enthalpy (eV)
C=C[C@H](O/C=C\Cl)[Si](C)(C)C	0.000
C=C[C@H](O/C=C/Cl)[Si](C)(C)C	0.054

**C12H16O2 (±0.01 eV)**

isomer	relative enthalpy (eV)
OCC[C@H]1C=CCC[C@@H]1c1ccco1	0.000
OCC[C@H]1C=CCC[C@H]1c1ccco1	0.002

**C11H17N5S (±0.012 eV)**

isomer	relative enthalpy (eV)
C(=C/[C@H]1C[C@@H]2CCCN[C@@H]2C1)/Sc1nnn[nH]1	0.000
C(=C\[C@H]1C[C@H]2CCCN[C@@H]2C1)/Sc1nnn[nH]1	0.062
C(=C/[C@H]1C[C@H]2CCCN[C@H]2C1)/Sc1nnn[nH]1	0.104
C(=C\[C@H]1C[C@H]2CCCN[C@H]2C1)/Sc1nnn[nH]1	0.114